# Electron affinities of radicals (calculated, gas phase, 298.15 K, ±3 kJ/mol)

{"radical": "CSCOC(=O)[CH]C1CC1", "anion": "CSCOC(=O)[CH-]C1CC1", "electron_affinity_kj_per_mol": 176}
{"radical": "COC=CCCC[O]", "anion": "COC=CCCC[O-]", "electron_affinity_kj_per_mol": 187}
{"radical": "CC(C)(C)[C](CC(F)(F)F)C(=O)NCC1CC1", "anion": "CC(C)(C)[C-](CC(F)(F)F)C(=O)NCC1CC1", "electron_affinity_kj_per_mol": 191}
{"radical": "O=C1[CH]C(c2ccccc2)CCN1Cl", "anion": "O=C1[CH-]C(c2ccccc2)CCN1Cl", "electron_affinity_kj_per_mol": 195}
{"radical": "CP(C)C=NOC(=O)[CH]Cl", "anion": "CP(C)C=NOC(=O)[CH-]Cl", "electron_affinity_kj_per_mol": 214}
{"radical": "CS(=O)CC(=O)OC(=O)Cc1ccc([NH])cc1", "anion": "CS(=O)CC(=O)OC(=O)Cc1ccc([NH-])cc1", "electron_affinity_kj_per_mol": 216}
{"radical": "[CH2]S(=O)CC(=O)OC(=O)Cc1ccc(N)cc1", "anion": "[CH2-]S(=O)CC(=O)OC(=O)Cc1ccc(N)cc1", "electron_affinity_kj_per_mol": 234}
{"radical": "CS(=O)CC(=O)OC(=O)[CH]c1ccc(N)cc1", "anion": "CS(=O)CC(=O)OC(=O)[CH-]c1ccc(N)cc1", "electron_affinity_kj_per_mol": 255}
{"radical": "CC(C)(C)C(CC(F)(F)F)C(=O)[N]CC1CC1", "anion": "CC(C)(C)C(CC(F)(F)F)C(=O)[N-]CC1CC1", "electron_affinity_kj_per_mol": 291}
{"radical": "CS(=O)[CH]C(=O)OC(=O)Cc1ccc(N)cc1", "anion": "CS(=O)[CH-]C(=O)OC(=O)Cc1ccc(N)cc1", "electron_affinity_kj_per_mol": 324}